Enthalpies of isomers, computed (gas phase, 298.15 K)

**C7H8ClN3O (±2 kJ/mol)**

isomer: relative enthalpy (kJ/mol)
C=CCc1c(Cl)nnnc1OC: 311
O=C(C1CCC1)n1ncnc1Cl: 171
Nc1ccc(NC(=O)NCl)cc1: 82
O=C(NCCl)Nc1ccncc1: 0

**C9H15BF3NO4 (±1.2 kJ/mol)**

CN(C)[C@]12CC[C@@H](OC(F)(F)F)O[C@@]1(B(O)O)C2: 3
CN(C)[C@]12CC[C@H](OC(F)(F)F)O[C@@]1(B(O)O)C2: 0

**C5H7BN4O3 (±2 kJ/mol)**

CC(=O)Nc1cnnnc1B(O)O: 58
CC(=O)Nc1nncc(B(O)O)n1: 0

**C4H8N2O (±0.7 kJ/mol)**

CC(=O)[C@H]1C[N@@]1N: 2
CC(=O)[C@H]1C[N@]1N: 0

**C17H27N3O2S (±1.4 kJ/mol)**

c1nsnc1O[C@H]1CCC[C@@H]2[C@H]3CCCCO[C@H]3CN[C@@H]2CC1: 18
c1nsnc1O[C@H]1CCC[C@H]2[C@@H]3CCCCO[C@@H]3CN[C@@H]2CC1: 16
c1nsnc1O[C@H]1CCC[C@H]2[C@H]3CCCCO[C@H]3CN[C@H]2CC1: 12
c1nsnc1O[C@H]1CCC[C@@H]2[C@H]3CCCCO[C@@H]3CN[C@H]2CC1: 0

**C16H24N4OS (±4 kJ/mol)**

CC[C@]1(C(N)=O)C[C@@H]2NCCC[C@@]21Sc1ccccc1NN: 136
C[C@H](CCc1ccccc1)OCN(CN(C)C)c1ncsn1: 114
O=C(Nc1cnccn1)[C@H]1CSCC[C@H]2CCCNCC[C@@H]21: 65
O=C(Nc1ccncc1)N[C@H]1CCCS[C@@H]2CCCCN[C@H]21: 0

**C15H21NO (±3 kJ/mol)**

CC(C)(C)CC(=O)Nc1cccc(C2CC2)c1: 61
CC(C)(C)N1CC[C@H](c2ccccc2)CC1=O: 4
CC(C)(C)[C@H]1CCN(c2ccccc2)C(=O)C1: 0

**C5H10O3S (±0.8 kJ/mol)**

C[C@H](C[S@@](C)=O)C(=O)O: 3
C[C@H](C[S@](C)=O)C(=O)O: 0